## Proton affinities, calculated (gas phase, 298.15 K, ±2 kJ/mol)

### C#Cc1cccnc1C(=O)OC

ion formed	atom	proton affinity (kJ/mol)
C#Cc1ccc[nH+]c1C(=O)OC	N	943
C#Cc1cccnc1C(=[OH+])OC	O	895

### N#CCCCCCCl

ion formed	atom	proton affinity (kJ/mol)
[NH+]#CCCCCCCl	N	806

### CCSCc1ccc([N+](=O)[O-])cc1

ion formed	atom	proton affinity (kJ/mol)
CC[SH+]Cc1ccc([N+](=O)[O-])cc1	S	829